# Geometry of CP(C)[C@@H](O)CC(=O)CC(=O)O, C7H13O4P, computed (isolated molecules, Å, at the energy minimum)

25
CP(C)[C@@H](O)CC(=O)CC(=O)O
C -1.021 2.831 -2.259
P -0.349 2.355 -0.621
C 1.426 2.191 -1.061
C -0.840 0.567 -0.630
O -0.391 -0.076 -1.811
C -0.312 -0.133 0.615
C -0.775 -1.563 0.726
O -1.409 -2.116 -0.147
C -0.430 -2.314 1.998
C 1.037 -2.650 2.085
O 1.890 -2.289 1.320
O 1.287 -3.428 3.153
H -2.109 2.834 -2.220
H -0.690 3.842 -2.496
H -0.690 2.146 -3.037
H 1.566 1.517 -1.904
H 1.996 1.826 -0.207
H 1.809 3.179 -1.316
H -1.936 0.561 -0.594
H -0.764 -0.964 -1.788
H -0.622 0.402 1.518
H 0.781 -0.151 0.618
H -0.685 -1.722 2.878
H -1.004 -3.238 2.034
H 2.236 -3.608 3.145

Rotational constants (GHz): 1.700, 0.361, 0.331